Electron affinities of radicals, calculated (isolated molecules, 298.15 K, ±0.02 eV):

radical	anion	electron affinity (eV)
O=C[CH]CC(=O)c1ccc(F)cc1	O=C[CH-]CC(=O)c1ccc(F)cc1	2.521
O=CC[CH]C(=O)c1ccc(F)cc1	O=CC[CH-]C(=O)c1ccc(F)cc1	2.519
C=CCC=CC1CC1[NH]	C=CCC=CC1CC1[NH-]	0.877
O=C([CH]Br)SC[N+](=O)[O-]	O=C([CH-]Br)SC[N+](=O)[O-]	2.964